**Computed enthalpies of homolysis (isolated molecules, 298.15 K, ±0.02 eV)**

C=CC1CC(Cl)CCC1=O

bond: radicals formed | enthalpy of homolysis (eV)
C-C: vinyl radical, [CH]=C + O=C1[CH]CC(Cl)CC1 | 3.988
C-Cl: C=CC1C[CH]CCC1=O + chlorine atom, [Cl] | 3.712
C-H: [CH]=CC1CC(Cl)CCC1=O + hydrogen atom, [H] | 4.845
C-H: C=[C]C1CC(Cl)CCC1=O + hydrogen atom, [H] | 4.750
C-H: C=C[C]1CC(Cl)CCC1=O + hydrogen atom, [H] | 3.442
C-H: C=CC1[CH]C(Cl)CCC1=O + hydrogen atom, [H] | 4.267
C-H: C=CC1C[C](Cl)CCC1=O + hydrogen atom, [H] | 4.219
C-H: C=CC1CC(Cl)[CH]CC1=O + hydrogen atom, [H] | 4.246
C-H: C=CC1CC(Cl)C[CH]C1=O + hydrogen atom, [H] | 4.022

[N-]=[N+]=NC(=O)c1ccc(C(N)=O)o1

C-N: [N]=[N+]=[N-] + NC(=O)c1ccc([C]=O)o1 | 3.411
C-C: [N-]=[N+]=N[C]=O + NC(=O)c1cc[c]o1 | 4.784
C-C: [N-]=[N+]=NC(=O)c1cc[c]o1 + N[C]=O | 4.770
C-N: [N-]=[N+]=NC(=O)c1ccc([C]=O)o1 + amino radical, [NH2] | 4.450
C-H: [N-]=[N+]=NC(=O)c1[c]cc(C(N)=O)o1 + hydrogen atom, [H] | 5.244
C-H: [N-]=[N+]=NC(=O)c1c[c]c(C(N)=O)o1 + hydrogen atom, [H] | 5.282
N-H: [N-]=[N+]=NC(=O)c1ccc(C([NH])=O)o1 + hydrogen atom, [H] | 4.983

C=C(C)C(CC(C)C)(OC)OC

C-C: C=[C]C(CC(C)C)(OC)OC + methyl radical, [CH3] | 4.350
C-C: C=[C]C + CO[C](CC(C)C)OC | 4.020
C-C: C=C(C)[C](OC)OC + [CH2]C(C)C | 3.247
C-C: [CH2]C(OC)(OC)C(=C)C + isopropyl radical, C[CH]C | 3.735
C-C: C=C(C)C(C[CH]C)(OC)OC + methyl radical, [CH3] | 3.688
C-O: C=C(C)[C](CC(C)C)OC + methoxy radical, C[O] | 3.245
C-O: C=C(C)C([O])(CC(C)C)OC + methyl radical, [CH3] | 3.508
C-H: [CH]=C(C)C(CC(C)C)(OC)OC + hydrogen atom, [H] | 4.834
C-H: [CH2]C(=C)C(CC(C)C)(OC)OC + hydrogen atom, [H] | 3.785
C-H: C=C(C)C([CH]C(C)C)(OC)OC + hydrogen atom, [H] | 4.209
C-H: C=C(C)C(C[C](C)C)(OC)OC + hydrogen atom, [H] | 4.107
C-H: [CH2]C(C)CC(OC)(OC)C(=C)C + hydrogen atom, [H] | 4.403
C-H: [CH2]OC(CC(C)C)(OC)C(=C)C + hydrogen atom, [H] | 4.175